Conformers, calculated (gas phase, atoms numbered as in the SMILES, hydrogens last, from a machine-learned potential, ±0.4 kJ/mol)

CC(=O)Nc1nnns1:

conformer	shape	relative energy (kJ/mol)
1	C1-C2-N4-C5 179°; C2-N4-C5-N6 -180°	0.0
2	C1-C2-N4-C5 -1°; C2-N4-C5-N6 -179°	24.7

O=S(=O)(CBr)c1ccnnn1:

conformer	shape	relative energy (kJ/mol)
1	O1-S2-C4-Br5 -175°; O1-S2-C6-C7 -113°	0.0
2	O1-S2-C4-Br5 68°; O1-S2-C6-C7 -74°	10.2

Nc1ccc(/C=C\S)cc1:

conformer	shape	relative energy (kJ/mol)
1	H11-N1-C2-C3 157°; C4-C5-C6-C7 -22°; C6-C7-S8-H17 -172°	0.0
2	H11-N1-C2-C3 158°; C4-C5-C6-C7 -45°; C6-C7-S8-H17 -9°	1.3

O=C(Oc1nncs1)c1ccnc2ccc3c(c12)CCC3:

conformer	shape	relative energy (kJ/mol)
1	O1-C2-O3-C4 8°; C2-O3-C4-N5 171°; O1-C2-C9-C10 53°	0.0
2	O1-C2-O3-C4 -1°; C2-O3-C4-N5 -179°; O1-C2-C9-C10 127°	2.2

C[Si](C)(C)CC(=O)SCC=O:

conformer	shape	relative energy (kJ/mol)
1	C1-Si2-C5-C6 -70°; Si2-C5-C6-O7 -82°; C5-C6-S8-C9 -169°; C6-S8-C9-C10 69°; S8-C9-C10-O11 6°	0.0
2	C1-Si2-C5-C6 -57°; Si2-C5-C6-O7 -76°; C5-C6-S8-C9 -176°; C6-S8-C9-C10 84°; S8-C9-C10-O11 124°	1.9
3	C1-Si2-C5-C6 -55°; Si2-C5-C6-O7 -75°; C5-C6-S8-C9 -176°; C6-S8-C9-C10 -86°; S8-C9-C10-O11 -126°	2.1
4	C1-Si2-C5-C6 50°; Si2-C5-C6-O7 72°; C5-C6-S8-C9 175°; C6-S8-C9-C10 87°; S8-C9-C10-O11 125°	2.2
5	C1-Si2-C5-C6 -61°; Si2-C5-C6-O7 -76°; C5-C6-S8-C9 -177°; C6-S8-C9-C10 61°; S8-C9-C10-O11 -169°	4.3

O=[N+]([O-])c1ccc(COCC(F)(F)F)cc1:

conformer	shape	relative energy (kJ/mol)
1	O1-N2-C4-C5 0°; C6-C7-C8-O9 37°; C7-C8-O9-C10 70°; C8-O9-C10-C11 -176°; O9-C10-C11-F12 -60°	0.0
2	O1-N2-C4-C5 0°; C6-C7-C8-O9 -54°; C7-C8-O9-C10 -65°; C8-O9-C10-C11 -88°; O9-C10-C11-F12 -178°	0.2
3	O1-N2-C4-C5 -178°; C6-C7-C8-O9 127°; C7-C8-O9-C10 -60°; C8-O9-C10-C11 -78°; O9-C10-C11-F12 -51°	0.4
4	O1-N2-C4-C5 -180°; C6-C7-C8-O9 179°; C7-C8-O9-C10 -179°; C8-O9-C10-C11 -180°; O9-C10-C11-F12 -61°	1.7
5	O1-N2-C4-C5 1°; C6-C7-C8-O9 -90°; C7-C8-O9-C10 -180°; C8-O9-C10-C11 179°; O9-C10-C11-F12 180°	4.8